**Reaction enthalpies from bond strengths (computed, gas phase, 298.15 K, bond dissociation enthalpies in kcal/mol, ±0.5 kcal/mol)**

C#Cc1ncccc1OC + O → COc1cccnc1O + C#C
Broken: C-C in C#Cc1ncccc1OC 130.6, O-H in O 118.6
Formed: C-O in COc1cccnc1O 110.7, C-H in C#C 133.2
ΔH = 249.2 - 243.9 = 5.3 kcal/mol